# Isomers (computed, gas phase, 298.15 K)

## C9H13N3O (±0.6 kcal/mol)

isomer: enthalpy above the lowest of these (kcal/mol)
CC(=O)Nc1ncccc1N(C)C: 14.6
CC(=O)Nc1ccc(N(C)C)cn1: 13.1
NCNC(=O)c1cccc(CN)c1: 7.0
NCCNC(=O)c1cccc(N)c1: 2.8
CC(C)(C)c1ncc(C(N)=O)cn1: 0.0

## C9H12N2 (±0.5 kcal/mol)

C#Cc1cc(C(C)(C)C)[nH]n1: 38.3
C#Cc1cc(C(C)(C)C)n[nH]1: 37.4
C=CCc1cc(C2CC2)n[nH]1: 36.2
CC#Cc1cc(C(C)C)n[nH]1: 34.5
C=C(C)c1cc(C2CC2)[nH]n1: 31.3
C=C(C)c1cc(C(=C)C)[nH]n1: 20.2
Cc1nccc(C2CCC2)n1: 7.6
C=C(C)c1nccc(CC)n1: 0.0

## C14H12O2 (±0.3 kcal/mol)

C(=C/c1ccco1)/c1cccc([C@H]2CO2)c1: 4.0
C(=C\c1ccco1)/c1cccc([C@H]2CO2)c1: 0.0